Isomers, calculated (isolated molecules, 298.15 K)

C8H18N2S (±0.9 kJ/mol):

isomer                     enthalpy above the lowest of these (kJ/mol)
CN(C)[C@@H]1CCCSC[C@H]1N   0.0
CN(C)[C@@H]1CCCSC[C@@H]1N  11.1

C8H11BrOS2 (±0.9 kJ/mol):

isomer                         enthalpy above the lowest of these (kJ/mol)
C[S@@](=O)CC[C@H](Br)c1cccs1   0.0
C[S@@](=O)CC[C@@H](Br)c1cccs1  3.0

C11H9NS (±1 kJ/mol):

isomer                  enthalpy above the lowest of these (kJ/mol)
C(=N/c1ccsc1)/c1ccccc1  21.8
C(=N\c1ccsc1)/c1ccccc1  0.0

C9H13NO2 (±2 kJ/mol):

isomer                   enthalpy above the lowest of these (kJ/mol)
NC(=O)/C=C/C=C/C=C\CCO   36.6
CC(C)(C)/C=C/C(=O)OCC#N  0.0